Calculated bond lengths and angles of O=[N+]([O-])[C@H]1C[C@H]2CN[C@@H]2CC[C@H]1[C@H](O)c1ccc[nH]1 (gas phase, atoms numbered as in the SMILES, hydrogens last)

bond: length (Å)
- O1=N2: 1.216
- N2-O3: 1.229
- N2-C4: 1.517
- C4-C5: 1.535
- C5-C6: 1.512
- C6-C7: 1.537
- C7-N8: 1.501
- N8-C9: 1.498
- C9-C10: 1.503
- C10-C11: 1.530
- C11-C12: 1.542
- C12-C13: 1.542
- C13-O14: 1.424
- C13-C15: 1.494
- C15:C16: 1.377
- C16:C17: 1.422
- C17:C18: 1.373
- C18:N19: 1.369
- C12-C4: 1.545
- N19:C15: 1.370
- C9-C6: 1.532

angle: value (degrees)
- O1-N2-O3: 124.0
- O1-N2-C4: 119.9
- O3-N2-C4: 116.0
- N2-C4-C5: 111.5
- N2-C4-C12: 108.0
- C5-C4-C12: 116.7
- C4-C5-C6: 113.8
- C5-C6-C7: 123.6
- C5-C6-C9: 119.2
- C7-C6-C9: 85.2
- C6-C7-N8: 90.3
- C7-N8-C9: 87.7
- N8-C9-C10: 120.4
- N8-C9-C6: 90.6